Reaction thermochemistry (computed, gas phase, 298.15 K, ±0.03 eV)

reaction: type; reaction enthalpy (eV)
- CC#CC(=O)CCC=O + chlorine, ClCl → CC#CC(=O)C(Cl)CC=O + hydrogen chloride, Cl: chlorination of a saturated carbon; -1.140
- CC#CC(=O)CCC=O + water, O → CC#CC(O)(O)CCC=O: hydration of the carbonyl group; -0.158
- CC#CC(=O)CCC=O + hydrogen, [H][H] → CC#CC(=O)CCCO: hydrogenation of the C=O bond; -0.729
- CC#CC(=O)CCC=O + methanol, CO → CC#CC(=O)CCC(O)OC: addition of methanol to the carbonyl group; -0.568
- CC#CC(=O)CCC=O + hydrogen, [H][H] → CC#CC(O)CCC=O: hydrogenation of the C=O bond; -0.600
- CC#CC(=O)CCC=O + hydrogen cyanide, C#N → CC#CC(O)(C#N)CCC=O: addition of hydrogen cyanide to the carbonyl group; -0.318
- CC#CC(=O)CCC=O + methylamine, CN → CC#CC(=O)CCC=NC + water, O: imine formation with methylamine; -0.212
- CC#CC(=O)CCC=O + methane, C → CC#CC + O=CCCC=O: exchange of groups with methane; 0.273
- CC(=O)CCC(=O)CO + hydroxylamine, NO → CC(=O)CCC(CO)=NO + water, O: oxime formation; -0.365
- CC(=O)CCC(=O)CO + methanol, CO → COC(C)(O)CCC(=O)CO: addition of methanol to the carbonyl group; -0.338
- CC(=O)CCC(=O)CO + methylamine, CN → CN=C(CO)CCC(C)=O + water, O: imine formation with methylamine; 0.060
- CC(=O)CCC(=O)CO + chlorine, ClCl → CC(=O)CCC(=O)C(O)Cl + hydrogen chloride, Cl: chlorination of a saturated carbon; -1.386
- CC(=O)CCC(=O)CO + chlorine, ClCl → CC(=O)CC(Cl)C(=O)CO + hydrogen chloride, Cl: chlorination of a saturated carbon; -1.143
- CC(=O)CCC(=O)CO + methane, C → ethane, CC + O=CCCC(=O)CO: exchange of groups with methane; 0.454
- CC(=O)CCC(=O)CO + water, O → CC(O)(O)CCC(=O)CO: hydration of the carbonyl group; -0.217
- CC(=O)CCC(=O)CO + hydrogen cyanide, C#N → CC(=O)CCC(O)(C#N)CO: addition of hydrogen cyanide to the carbonyl group; -0.500
- CC(=O)CCC(=O)F + chlorine, ClCl → O=C(F)CCC(=O)CCl + hydrogen chloride, Cl: chlorination of a saturated carbon; -1.079
- CC(=O)CCC(=O)F + hydroxylamine, NO → CC(CCC(=O)F)=NO + water, O: oxime formation; -0.437
- CC(=O)CCC(=O)F + chlorine, ClCl → CC(=O)CC(Cl)C(=O)F + hydrogen chloride, Cl: chlorination of a saturated carbon; -1.038
- CC(=O)CCC(=O)F + water, O → CC(O)(O)CCC(=O)F: hydration of the carbonyl group; -0.235
- CC(=O)CCC(=O)F + methane, C → CCCC(C)=O + O=CF: exchange of groups with methane; 0.514
- CC(=O)CCC(=O)F + methanol, CO → COC(C)(O)CCC(=O)F: addition of methanol to the carbonyl group; -0.388
- CC(=O)CCC(=O)F + hydrogen, [H][H] → CC(O)CCC(=O)F: hydrogenation of the C=O bond; -0.589
- CC(=O)CCC(=O)F + methane, C → acetaldehyde, CC=O + CCCC(=O)F: exchange of groups with methane; 0.450
- CP(C)C(=O)CCC=O + water, O → CP(C)C(=O)CCC(O)O: hydration of the carbonyl group; -0.340
- CP(C)C(=O)CCC=O + methanol, CO → COC(O)CCC(=O)P(C)C: addition of methanol to the carbonyl group; -0.511
- CP(C)C(=O)CCC=O + methylamine, CN → CN=C(CCC=O)P(C)C + water, O: imine formation with methylamine; 0.004
- CP(C)C(=O)CCC=O + chlorine, ClCl → CP(CCl)C(=O)CCC=O + hydrogen chloride, Cl: chlorination of a saturated carbon; -1.104
- CP(C)C(=O)CCC=O + water, O → CP(C)C(O)(O)CCC=O: hydration of the carbonyl group; -0.145
- CP(C)C(=O)CCC=O + hydrogen peroxide, OO → CP(C)C(=O)CCC(=O)O + water, O: oxidation of the C(=O)-H group with hydrogen peroxide; -3.838
- CP(C)C(=O)CCC=O + hydrogen cyanide, C#N → CP(C)C(O)(C#N)CCC=O: addition of hydrogen cyanide to the carbonyl group; -0.535
- CP(C)C(=O)CCC=O + hydroxylamine, NO → CP(C)C(CCC=O)=NO + water, O: oxime formation; -0.453
- CS(=O)C(=O)CCC=O + methanol, CO → COC(O)CCC(=O)S(C)=O: addition of methanol to the carbonyl group; -0.679
- CS(=O)C(=O)CCC=O + hydrogen, [H][H] → CS(=O)C(=O)CCCO: hydrogenation of the C=O bond; -0.854
- CS(=O)C(=O)CCC=O + methane, C → formaldehyde, C=O + CCCC(=O)S(C)=O: exchange of groups with methane; 0.541
- CS(=O)C(=O)CCC=O + chlorine, ClCl → CS(=O)C(=O)C(Cl)CC=O + hydrogen chloride, Cl: chlorination of a saturated carbon; -1.083
- CS(=O)C(=O)CCC=O + water, O → CS(=O)C(=O)CCC(O)O: hydration of the carbonyl group; -0.369
- CS(=O)C(=O)CCC=O + chlorine, ClCl → O=CCCC(=O)S(=O)CCl + hydrogen chloride, Cl: chlorination of a saturated carbon; -1.019
- CS(=O)C(=O)CCC=O + methylamine, CN → CN=CCCC(=O)S(C)=O + water, O: imine formation with methylamine; -0.241
- CS(=O)C(=O)CCC=O + hydroxylamine, NO → CS(=O)C(=O)CCC=NO + water, O: oxime formation; -0.464
- CSC(=O)CCC=O + water, O → CSC(=O)CCC(O)O: hydration of the carbonyl group; -0.369
- CSC(=O)CCC=O + hydrogen cyanide, C#N → CSC(=O)CCC(O)C#N: addition of hydrogen cyanide to the carbonyl group; -0.630
- CSC(=O)CCC=O + hydroxylamine, NO → CSC(=O)CCC=NO + water, O: oxime formation; -0.519
- CSC(=O)CCC=O + methane, C → acetaldehyde, CC=O + CCC(=O)SC: exchange of groups with methane; 0.137
- CSC(=O)CCC=O + chlorine, ClCl → O=CCCC(=O)SCCl + hydrogen chloride, Cl: chlorination of a saturated carbon; -1.100
- CSC(=O)CCC=O + methanol, CO → COC(O)CCC(=O)SC: addition of methanol to the carbonyl group; -0.498
- CSC(=O)CCC=O + hydrogen peroxide, OO → CSC(=O)CCC(=O)O + water, O: oxidation of the C(=O)-H group with hydrogen peroxide; -3.840
- CSC(=O)CCC=O + methylamine, CN → CN=CCCC(=O)SC + water, O: imine formation with methylamine; -0.225